Acidities, computed (gas phase, 298.15 K, from a machine-learned potential, ±0.5 kcal/mol)

**OC(CBr)CCc1ccccc1**

| ion formed | atom | deprotonation enthalpy (kcal/mol) |
| --- | --- | --- |
| [O-]C(CBr)CCc1ccccc1 | O | 358.2 |

**C=C(C)CNC(=O)CCC(C)=O**

| ion formed | atom | deprotonation enthalpy (kcal/mol) |
| --- | --- | --- |
| C=C(C)CNC(=O)C[CH-]C(C)=O | C | 348.3 |
| C=C(C)CNC(=O)CCC([CH2-])=O | C | 351.4 |
| C=C(C)C[N-]C(=O)CCC(C)=O | N | 351.6 |
| C=C(C)CNC(=O)[CH-]CC(C)=O | C | 364.0 |

**NS(=O)(=O)C(F)=CC(Sc1ccccc1)c1cccnn1**

| ion formed | atom | deprotonation enthalpy (kcal/mol) |
| --- | --- | --- |
| [NH-]S(=O)(=O)C(F)=CC(Sc1ccccc1)c1cccnn1 | N | 331.0 |

**CN(C)CC(O)CCc1ccccc1**

| ion formed | atom | deprotonation enthalpy (kcal/mol) |
| --- | --- | --- |
| CN(C)CC([O-])CCc1ccccc1 | O | 367.6 |

**CC(=O)C=C(CC(C)=O)C1CC1**

| ion formed | atom | deprotonation enthalpy (kcal/mol) |
| --- | --- | --- |
| CC(=O)C=C([CH-]C(C)=O)C1CC1 | C | 345.9 |
| [CH2-]C(=O)C=C(CC(C)=O)C1CC1 | C | 356.6 |
| [CH2-]C(=O)CC(=CC(C)=O)C1CC1 | C | 359.4 |

**COc1cnsc1NN**

| ion formed | atom | deprotonation enthalpy (kcal/mol) |
| --- | --- | --- |
| COc1cnsc1[N-]N | N | 351.5 |
| COc1cnsc1N[NH-] | N | 371.5 |

**COC(=O)CSCCO**

| ion formed | atom | deprotonation enthalpy (kcal/mol) |
| --- | --- | --- |
| COC(=O)[CH-]SCCO | C | 349.2 |
| COC(=O)CSCC[O-] | O | 366.3 |

**O=[N+]([O-])C1CNC2CCC2C1**

| ion formed | atom | deprotonation enthalpy (kcal/mol) |
| --- | --- | --- |
| O=[N+]([O-])[C-]1CNC2CCC2C1 | C | 354.4 |
| O=[N+]([O-])C1C[N-]C2CCC2C1 | N | 371.8 |